Bonds broken and formed (computed, gas phase, 298.15 K, bond dissociation enthalpies in kJ/mol, machine-learned potential, ±2 kJ/mol)

C=CS(=O)(=O)CCCC(C)=O + CCl (chloromethane) -> C (methane) + C=CS(=O)(=O)CC(Cl)CC(C)=O: ΔH -18 kJ/mol
  broken: H-C in C=CS(=O)(=O)CCCC(C)=O 406, C-Cl in CCl (chloromethane) 350
  formed: H-C in C (methane) 438, C-Cl in C=CS(=O)(=O)CC(Cl)CC(C)=O 336